Vibrations, calculated (gas phase, harmonic)

OB(O)[C@@]1(C(F)(F)F)COCC[C@@H]1OC(F)(F)F, C7H9BF6O4

Frequencies (harmonic, cm-1): 29, 39, 54, 61, 80, 118, 130, 170, 181, 211, 260, 277, 289, 321, 341, 359, 366, 428, 464, 472, 510, 521, 550, 562, 570, 591, 607, 619, 635, 670, 680, 711, 761, 862, 888, 907, 937, 986, 1019, 1042, 1045, 1059, 1080, 1092, 1134, 1156, 1179, 1186, 1191, 1219, 1246, 1264, 1278, 1307, 1330, 1357, 1364, 1373, 1384, 1410, 1424, 1437, 1459, 1500, 1505, 1515, 2984, 3034, 3057, 3075, 3124, 3135, 3143, 3848, 3874
Zero-point energy: 490.7 kJ/mol
Entropy at 298.15 K (vibrations below 60 cm^-1 counted as 60): 541.6 J/(mol K)
Rotational constants (GHz): 0.559, 0.364, 0.322

OB(O)[C@@]1(C(F)(F)F)COCC[C@H]1OC(F)(F)F, C7H9BF6O4

Frequencies (harmonic, cm-1): 40, 54, 58, 61, 86, 113, 132, 160, 168, 202, 251, 270, 279, 328, 331, 356, 388, 436, 458, 474, 489, 527, 538, 561, 578, 599, 611, 631, 657, 674, 694, 721, 739, 865, 892, 911, 948, 987, 1024, 1035, 1052, 1074, 1076, 1108, 1141, 1160, 1188, 1204, 1216, 1232, 1238, 1275, 1288, 1306, 1311, 1335, 1355, 1373, 1385, 1408, 1418, 1438, 1464, 1497, 1507, 1517, 2991, 2995, 3059, 3079, 3118, 3125, 3158, 3820, 3853
Zero-point energy: 491.0 kJ/mol
Entropy at 298.15 K (vibrations below 60 cm^-1 counted as 60): 542.7 J/(mol K)
Rotational constants (GHz): 0.568, 0.364, 0.316

OB(O)[C@@]1(C(F)F)NC[C@@H](N[C@@H]2CCC[C@]3(O)NCS[C@H]3O2)CS1, C12H22BF2N3O4S2

Frequencies (harmonic, cm-1): 6, 20, 38, 57, 63, 86, 100, 127, 132, 137, 157, 167, 201, 212, 229, 239, 265, 272, 290, 302, 309, 333, 350, 356, 364, 380, 397, 402, 409, 439, 448, 472, 479, 512, 513, 550, 555, 569, 582, 595, 605, 634, 645, 708, 715, 761, 788, 793, 806, 808, 832, 845, 855, 871, 902, 909, 921, 953, 966, 974, 987, 1020, 1036, 1039, 1056, 1068, 1071, 1087, 1112, 1116, 1121, 1127, 1136, 1156, 1174, 1182, 1194, 1210, 1222, 1229, 1238, 1249, 1269, 1275, 1282, 1298, 1312, 1329, 1341, 1362, 1375, 1380, 1388, 1394, 1396, 1401, 1405, 1412, 1415, 1416, 1432, 1459, 1471, 1483, 1495, 1496, 1503, 1512, 1519, 1537, 2999, 3022, 3038, 3042, 3046, 3053, 3055, 3074, 3080, 3087, 3094, 3096, 3114, 3121, 3126, 3127, 3513, 3513, 3516, 3750, 3862, 3882
Zero-point energy: 979.8 kJ/mol
Entropy at 298.15 K (vibrations below 60 cm^-1 counted as 60): 667.4 J/(mol K)
Rotational constants (GHz): 0.450, 0.094, 0.085